Bond dissociation enthalpies, computed (gas phase, 298.15 K, ±2 kJ/mol)

**OCCc1ccoc1**

bond	radicals formed	bond dissociation enthalpy (kJ/mol)
C-H	OCCc1[c]occ1 + hydrogen atom ([H])	502
C-H	OCCc1[c]coc1 + hydrogen atom ([H])	501
C-H	OCCc1c[c]oc1 + hydrogen atom ([H])	498
C-C	[CH2]CO + [c]1ccoc1	463
O-H	[O]CCc1ccoc1 + hydrogen atom ([H])	441
C-O	hydroxyl radical ([OH]) + [CH2]Cc1ccoc1	398
C-H	O[CH]Cc1ccoc1 + hydrogen atom ([H])	396
C-H	OC[CH]c1ccoc1 + hydrogen atom ([H])	375
C-C	[CH2]O + [CH2]c1ccoc1	318

**OCCc1ccsc1F**

bond	radicals formed	bond dissociation enthalpy (kJ/mol)
C-F	OCCc1[c]scc1 + fluorine atom ([F])	520
C-H	OCCc1c[c]sc1F + hydrogen atom ([H])	493
C-H	OCCc1[c]csc1F + hydrogen atom ([H])	482
C-C	[CH2]CO + Fc1[c]ccs1	456
O-H	[O]CCc1ccsc1F + hydrogen atom ([H])	441
C-O	hydroxyl radical ([OH]) + [CH2]Cc1ccsc1F	399
C-H	O[CH]Cc1ccsc1F + hydrogen atom ([H])	398
C-H	OC[CH]c1ccsc1F + hydrogen atom ([H])	375
C-C	[CH2]O + [CH2]c1ccsc1F	317